Bond dissociation enthalpies, computed (isolated molecules, 298.15 K, some bonds left out, ±0.5 kcal/mol)

COC(=O)CCCCN

| bond | radicals formed | bond dissociation enthalpy (kcal/mol) |
| --- | --- | --- |
| C-O | methoxy radical (C[O]) + NCCCC[C]=O | 100.2 |
| C-H | COC(=O)C[CH]CCN + hydrogen atom ([H]) | 99.3 |
| C-H | [CH2]OC(=O)CCCCN + hydrogen atom ([H]) | 99.1 |
| N-H | COC(=O)CCCC[NH] + hydrogen atom ([H]) | 99.0 |
| C-H | COC(=O)CC[CH]CN + hydrogen atom ([H]) | 98.8 |
| C-C | CO[C]=O + [CH2]CCCN | 94.2 |
| C-H | COC(=O)[CH]CCCN + hydrogen atom ([H]) | 92.2 |
| C-H | COC(=O)CCC[CH]N + hydrogen atom ([H]) | 91.9 |
| C-C | [CH2]CC(=O)OC + [CH2]CN | 89.5 |
| C-O | methyl radical ([CH3]) + NCCCCC([O])=O | 87.1 |
| C-C | [CH2]C(=O)OC + [CH2]CCN | 86.0 |
| C-N | [CH2]CCCC(=O)OC + amino radical ([NH2]) | 85.4 |
| C-C | [CH2]CCC(=O)OC + [CH2]N | 82.3 |

COC(=O)CCCCO

| bond | radicals formed | bond dissociation enthalpy (kcal/mol) |
| --- | --- | --- |
| O-H | COC(=O)CCCC[O] + hydrogen atom ([H]) | 104.4 |
| C-O | methoxy radical (C[O]) + O=[C]CCCCO | 99.7 |
| C-H | [CH2]OC(=O)CCCCO + hydrogen atom ([H]) | 99.0 |
| C-H | COC(=O)C[CH]CCO + hydrogen atom ([H]) | 96.8 |
| C-H | COC(=O)CC[CH]CO + hydrogen atom ([H]) | 96.7 |
| C-C | CO[C]=O + [CH2]CCCO | 94.2 |
| C-O | [CH2]CCCC(=O)OC + hydroxyl radical ([OH]) | 94.1 |
| C-H | COC(=O)CCC[CH]O + hydrogen atom ([H]) | 92.6 |
| C-H | COC(=O)[CH]CCCO + hydrogen atom ([H]) | 90.6 |
| C-C | [CH2]CC(=O)OC + [CH2]CO | 89.6 |
| C-O | methyl radical ([CH3]) + [O]C(=O)CCCCO | 86.8 |
| C-C | [CH2]CCC(=O)OC + [CH2]O | 86.8 |
| C-C | [CH2]C(=O)OC + [CH2]CCO | 86.2 |

COC(=O)CCCN(C)C

| bond | radicals formed | bond dissociation enthalpy (kcal/mol) |
| --- | --- | --- |
| C-O | methoxy radical (C[O]) + CN(C)CCC[C]=O | 100.9 |
| C-H | COC(=O)C[CH]CN(C)C + hydrogen atom ([H]) | 100.0 |
| C-H | [CH2]OC(=O)CCCN(C)C + hydrogen atom ([H]) | 99.2 |
| C-H | COC(=O)[CH]CCN(C)C + hydrogen atom ([H]) | 95.3 |
| C-C | CO[C]=O + [CH2]CCN(C)C | 95.2 |
| C-H | [CH2]N(C)CCCC(=O)OC + hydrogen atom ([H]) | 93.1 |
| C-H | COC(=O)CC[CH]N(C)C + hydrogen atom ([H]) | 92.8 |
| C-O | methyl radical ([CH3]) + CN(C)CCCC([O])=O | 87.4 |
| C-C | [CH2]C(=O)OC + [CH2]CN(C)C | 87.1 |
| C-C | [CH2]CC(=O)OC + [CH2]N(C)C | 82.4 |
| C-N | [CH2]CCC(=O)OC + C[N]C | 80.9 |
| C-N | C[N]CCCC(=O)OC + methyl radical ([CH3]) | 78.3 |

COC(=O)CCCNC(C)=O

| bond | radicals formed | bond dissociation enthalpy (kcal/mol) |
| --- | --- | --- |
| N-H | COC(=O)CCC[N]C(C)=O + hydrogen atom ([H]) | 107.5 |
| C-O | methoxy radical (C[O]) + CC(=O)NCCC[C]=O | 100.9 |
| C-H | [CH2]C(=O)NCCCC(=O)OC + hydrogen atom ([H]) | 100.7 |
| C-H | COC(=O)C[CH]CNC(C)=O + hydrogen atom ([H]) | 100.0 |
| C-N | [CH2]CCC(=O)OC + CC([NH])=O | 97.4 |
| C-N | COC(=O)CCC[NH] + acetyl radical (C[C]=O) | 96.6 |
| C-C | CO[C]=O + [CH2]CCNC(C)=O | 95.2 |
| C-H | COC(=O)[CH]CCNC(C)=O + hydrogen atom ([H]) | 93.7 |
| C-H | COC(=O)CC[CH]NC(C)=O + hydrogen atom ([H]) | 91.4 |
| C-C | COC(=O)CCCN[C]=O + methyl radical ([CH3]) | 88.5 |
| C-O | methyl radical ([CH3]) + CC(=O)NCCCC([O])=O | 88.2 |
| C-C | [CH2]C(=O)OC + [CH2]CNC(C)=O | 88.1 |
| C-C | [CH2]CC(=O)OC + [CH2]NC(C)=O | 84.8 |

COC(=O)CCCS(C)(=O)=O

| bond | radicals formed | bond dissociation enthalpy (kcal/mol) |
| --- | --- | --- |
| C-H | [CH2]S(=O)(=O)CCCC(=O)OC + hydrogen atom ([H]) | 104.5 |
| C-O | methoxy radical (C[O]) + CS(=O)(=O)CCC[C]=O | 101.4 |
| C-H | COC(=O)CC[CH]S(C)(=O)=O + hydrogen atom ([H]) | 100.7 |
| C-H | [CH2]OC(=O)CCCS(C)(=O)=O + hydrogen atom ([H]) | 99.9 |
| C-H | COC(=O)C[CH]CS(C)(=O)=O + hydrogen atom ([H]) | 97.3 |
| C-C | CO[C]=O + [CH2]CCS(C)(=O)=O | 95.5 |
| C-H | COC(=O)[CH]CCS(C)(=O)=O + hydrogen atom ([H]) | 95.3 |
| C-C | [CH2]CC(=O)OC + [CH2]S(C)(=O)=O | 94.1 |
| C-O | methyl radical ([CH3]) + CS(=O)(=O)CCCC([O])=O | 89.1 |
| C-C | [CH2]C(=O)OC + [CH2]CS(C)(=O)=O | 86.5 |
| C-S | [CH2]CCC(=O)OC + C[S](=O)=O | 73.8 |
| C-S | COC(=O)CCC[S](=O)=O + methyl radical ([CH3]) | 71.9 |

COC(=O)CCCSC

| bond | radicals formed | bond dissociation enthalpy (kcal/mol) |
| --- | --- | --- |
| C-O | methoxy radical (C[O]) + CSCCC[C]=O | 101.2 |
| C-H | [CH2]OC(=O)CCCSC + hydrogen atom ([H]) | 99.5 |
| C-H | COC(=O)C[CH]CSC + hydrogen atom ([H]) | 98.5 |
| C-C | CO[C]=O + [CH2]CCSC | 95.1 |
| C-H | COC(=O)[CH]CCSC + hydrogen atom ([H]) | 94.4 |
| C-H | [CH2]SCCCC(=O)OC + hydrogen atom ([H]) | 93.7 |
| C-H | COC(=O)CC[CH]SC + hydrogen atom ([H]) | 93.3 |
| C-O | methyl radical ([CH3]) + CSCCCC([O])=O | 88.3 |
| C-C | [CH2]C(=O)OC + [CH2]CSC | 86.3 |
| C-C | [CH2]CC(=O)OC + [CH2]SC | 82.9 |
| C-S | [CH2]CCC(=O)OC + C[S] | 74.3 |
| C-S | COC(=O)CCC[S] + methyl radical ([CH3]) | 73.7 |

COC(=O)CCC[N+](=O)[O-]

| bond | radicals formed | bond dissociation enthalpy (kcal/mol) |
| --- | --- | --- |
| C-O | methoxy radical (C[O]) + O=[C]CCC[N+](=O)[O-] | 101.6 |
| C-H | COC(=O)C[CH]C[N+](=O)[O-] + hydrogen atom ([H]) | 100.6 |
| C-H | [CH2]OC(=O)CCC[N+](=O)[O-] + hydrogen atom ([H]) | 99.8 |
| C-H | COC(=O)CC[CH][N+](=O)[O-] + hydrogen atom ([H]) | 96.7 |
| C-H | COC(=O)[CH]CC[N+](=O)[O-] + hydrogen atom ([H]) | 95.7 |
| C-C | CO[C]=O + [CH2]CC[N+](=O)[O-] | 95.0 |
| C-C | [CH2]CC(=O)OC + [CH2][N+](=O)[O-] | 91.7 |
| C-O | methyl radical ([CH3]) + [O]C(=O)CCC[N+](=O)[O-] | 89.5 |
| C-C | [CH2]C(=O)OC + [CH2]C[N+](=O)[O-] | 88.3 |
| C-N | [CH2]CCC(=O)OC + O=[N+][O-] | 63.2 |

COCCCCC(F)(F)F

| bond | radicals formed | bond dissociation enthalpy (kcal/mol) |
| --- | --- | --- |
| C-F | COCCCC[C](F)F + fluorine atom ([F]) | 128.0 |
| C-H | COCCC[CH]C(F)(F)F + hydrogen atom ([H]) | 101.9 |
| C-C | [CH2]CCCOC + F[C](F)F | 101.9 |
| C-H | COC[CH]CCC(F)(F)F + hydrogen atom ([H]) | 100.1 |
| C-H | COCC[CH]CC(F)(F)F + hydrogen atom ([H]) | 99.5 |
| C-H | [CH2]OCCCCC(F)(F)F + hydrogen atom ([H]) | 96.4 |
| C-H | CO[CH]CCCC(F)(F)F + hydrogen atom ([H]) | 94.8 |
| C-C | [CH2]CCOC + [CH2]C(F)(F)F | 93.3 |
| C-C | [CH2]COC + [CH2]CC(F)(F)F | 91.0 |
| C-C | [CH2]OC + [CH2]CCC(F)(F)F | 86.9 |
| C-O | methoxy radical (C[O]) + [CH2]CCCC(F)(F)F | 86.0 |
| C-O | methyl radical ([CH3]) + [O]CCCCC(F)(F)F | 83.9 |